Acidities, calculated (isolated molecules, 298.15 K, ±0.5 kcal/mol)

CS(=O)(=O)CSCO

| ion formed | atom | deprotonation enthalpy (kcal/mol) |
| --- | --- | --- |
| CS(=O)(=O)[CH-]SCO | C | 348.4 |
| [CH2-]S(=O)(=O)CSCO | C | 356.2 |

CCCNC(=O)C(N)[N+](=O)[O-]

| ion formed | atom | deprotonation enthalpy (kcal/mol) |
| --- | --- | --- |
| CCCNC(=O)[C-](N)[N+](=O)[O-] | C | 332.8 |
| CCC[N-]C(=O)C(N)[N+](=O)[O-] | N | 344.5 |

CS(=O)(=O)CNc1cccc(F)c1

| ion formed | atom | deprotonation enthalpy (kcal/mol) |
| --- | --- | --- |
| CS(=O)(=O)C[N-]c1cccc(F)c1 | N | 344.0 |
| CS(=O)(=O)[CH-]Nc1cccc(F)c1 | C | 356.2 |
| [CH2-]S(=O)(=O)CNc1cccc(F)c1 | C | 358.0 |

COC(=O)c1nc(S(C)(=O)=O)ncc1C(=O)O

| ion formed | atom | deprotonation enthalpy (kcal/mol) |
| --- | --- | --- |
| COC(=O)c1nc(S(C)(=O)=O)ncc1C(=O)[O-] | O | 317.3 |
| [CH2-]S(=O)(=O)c1ncc(C(=O)O)c(C(=O)OC)n1 | C | 353.6 |

C#CCCC(=N)O

| ion formed | atom | deprotonation enthalpy (kcal/mol) |
| --- | --- | --- |
| C#CCCC(=N)[O-] | O | 344.7 |
| [C-]#CCCC(=N)O | C | 364.0 |

N#CC1CN([N+](=O)[O-])CCO1

| ion formed | atom | deprotonation enthalpy (kcal/mol) |
| --- | --- | --- |
| N#C[C-]1CN([N+](=O)[O-])CCO1 | C | 356.6 |

O=C=C(CCCO)CC(=O)O

| ion formed | atom | deprotonation enthalpy (kcal/mol) |
| --- | --- | --- |
| O=C=C(CCCO)CC(=O)[O-] | O | 329.1 |
| O=C=C([CH-]C(=O)O)CCCO | C | 347.9 |
| O=C=C(CCC[O-])CC(=O)O | O | 363.3 |